Computed conformers (gas phase, atoms numbered as in the SMILES, hydrogens last, machine-learned potential, ±0.4 kJ/mol):

**C(=C/[C@@H]1CCCC[C@H]2CS[C@@H]21)/[C@H]1CCCCCNC1**

conformer: shape, energy above the lowest (kJ/mol)
1: C1-C2-C3-C4 -121°; C2-C1-C12-C13 124°, 0.0
2: C1-C2-C3-C4 -98°; C2-C1-C12-C13 118°, 0.3
3: C1-C2-C3-C4 -143°; C2-C1-C12-C13 120°, 6.1
4: C1-C2-C3-C4 -107°; C2-C1-C12-C13 130°, 6.6

**C[Si](C)(C)[C@@]12OCCC[C@@]1(NO)[C@@H](CN)CCC[C@H]2C(F)(F)F**

1: C1-Si2-C5-O6 -91°; C9-C10-N11-O12 44°; C10-N11-O12-H40 124°; C10-C13-C14-N15 -175°; C13-C14-N15-H44 -72°; Si2 on C5 axial; C19 on C5 equatorial; N11 on C10 axial; C13 on C10 equatorial; hydrogen bond N11-H···O6 2.14 Å, 0.0
2: C1-Si2-C5-O6 -83°; C9-C10-N11-O12 44°; C10-N11-O12-H40 128°; C10-C13-C14-N15 -166°; C13-C14-N15-H44 67°; Si2 on C5 axial; C19 on C5 equatorial; N11 on C10 axial; C13 on C10 equatorial; hydrogen bond N11-H···O6 2.21 Å, 3.2
3: C1-Si2-C5-O6 -81°; C9-C10-N11-O12 43°; C10-N11-O12-H40 125°; C10-C13-C14-N15 -80°; C13-C14-N15-H44 82°; Si2 on C5 axial; C19 on C5 equatorial; N11 on C10 axial; C13 on C10 equatorial; hydrogen bond N11-H···O6 2.20 Å, 9.2
4: C1-Si2-C5-O6 153°; C9-C10-N11-O12 45°; C10-N11-O12-H40 130°; C10-C13-C14-N15 -65°; C13-C14-N15-H44 -49°; Si2 on C5 axial; C19 on C5 equatorial; N11 on C10 axial; C13 on C10 equatorial; hydrogen bond N11-H···O6 2.23 Å, 10.3
5: C1-Si2-C5-O6 154°; C9-C10-N11-O12 43°; C10-N11-O12-H40 130°; C10-C13-C14-N15 82°; C13-C14-N15-H44 73°; Si2 on C5 axial; C19 on C5 equatorial; N11 on C10 axial; C13 on C10 equatorial; hydrogen bond N11-H···O6 2.14 Å, 10.4

**C[Si](C)(C)[C@@]12OCCC[C@@]1(NO)[C@H](CN)CCC[C@H]2C(F)(F)F**

1: C1-Si2-C5-O6 151°; C9-C10-N11-O12 38°; C10-N11-O12-H40 55°; C10-C13-C14-N15 -69°; C13-C14-N15-H44 155°; Si2 on C5 axial; C19 on C5 equatorial; N11 on C10 axial; C13 on C10 equatorial; hydrogen bond O12-H···N15 1.94 Å, 0.0
2: C1-Si2-C5-O6 -90°; C9-C10-N11-O12 48°; C10-N11-O12-H40 129°; C10-C13-C14-N15 169°; C13-C14-N15-H44 77°; Si2 on C5 axial; C19 on C5 equatorial; N11 on C10 axial; C13 on C10 equatorial, 3.9
3: C1-Si2-C5-O6 -87°; C9-C10-N11-O12 48°; C10-N11-O12-H40 129°; C10-C13-C14-N15 79°; C13-C14-N15-H44 149°; Si2 on C5 axial; C19 on C5 equatorial; N11 on C10 axial; C13 on C10 equatorial, 7.1
4: C1-Si2-C5-O6 -89°; C9-C10-N11-O12 -46°; C10-N11-O12-H40 -70°; C10-C13-C14-N15 -64°; C13-C14-N15-H44 155°; Si2 on C5 axial; C19 on C5 equatorial; N11 on C10 axial; C13 on C10 equatorial; hydrogen bond O12-H···O6 2.14 Å, 18.4
5: C1-Si2-C5-O6 152°; C9-C10-N11-O12 64°; C10-N11-O12-H40 -123°; C10-C13-C14-N15 83°; C13-C14-N15-H44 74°; Si2 on C5 axial; C19 on C5 equatorial; N11 on C10 axial; C13 on C10 equatorial, 25.6

**C[Si](C)(C)[C@@]12OCCC[C@]1(NO)[C@@H](CN)CCC[C@H]2C(F)(F)F**

1: C1-Si2-C5-O6 33°; C9-C10-N11-O12 -40°; C10-N11-O12-H40 -56°; C10-C13-C14-N15 72°; C13-C14-N15-H44 79°; Si2 on C5 axial; C19 on C5 equatorial; N11 on C10 equatorial; C13 on C10 axial; hydrogen bond O12-H···N15 1.84 Å, 0.0
2: C1-Si2-C5-O6 33°; C9-C10-N11-O12 -54°; C10-N11-O12-H40 -129°; C10-C13-C14-N15 -166°; C13-C14-N15-H44 71°; Si2 on C5 axial; C19 on C5 equatorial; N11 on C10 equatorial; C13 on C10 axial, 8.2
3: C1-Si2-C5-O6 157°; C9-C10-N11-O12 -172°; C10-N11-O12-H40 -125°; C10-C13-C14-N15 62°; C13-C14-N15-H44 -177°; Si2 on C5 axial; C19 on C5 equatorial; N11 on C10 equatorial; C13 on C10 axial, 12.5
4: C1-Si2-C5-O6 -85°; C9-C10-N11-O12 -54°; C10-N11-O12-H40 -130°; C10-C13-C14-N15 -86°; C13-C14-N15-H44 177°; Si2 on C5 axial; C19 on C5 equatorial; N11 on C10 equatorial; C13 on C10 axial, 19.6
5: C1-Si2-C5-O6 32°; C9-C10-N11-O12 -53°; C10-N11-O12-H40 -129°; C10-C13-C14-N15 -85°; C13-C14-N15-H44 71°; Si2 on C5 axial; C19 on C5 equatorial; N11 on C10 equatorial; C13 on C10 axial, 24.4

**CS[C@@H](C)CS**

1: C1-S2-C3-C4 170°; S2-C3-C5-S6 -64°; C3-C5-S6-H16 54°, 0.0
2: C1-S2-C3-C4 165°; S2-C3-C5-S6 170°; C3-C5-S6-H16 73°, 0.5
3: C1-S2-C3-C4 -64°; S2-C3-C5-S6 62°; C3-C5-S6-H16 -50°, 1.0
4: C1-S2-C3-C4 76°; S2-C3-C5-S6 72°; C3-C5-S6-H16 -57°, 1.7
5: C1-S2-C3-C4 70°; S2-C3-C5-S6 173°; C3-C5-S6-H16 75°, 3.2

**C#C/C=C/C=C/C=C\CC#N**

1: C3-C4-C5-C6 -180°; C5-C6-C7-C8 -180°; C7-C8-C9-C10 -120°, 0.0
2: C3-C4-C5-C6 179°; C5-C6-C7-C8 -40°; C7-C8-C9-C10 98°, 8.4
3: C3-C4-C5-C6 -179°; C5-C6-C7-C8 39°; C7-C8-C9-C10 142°, 11.5
4: C3-C4-C5-C6 25°; C5-C6-C7-C8 180°; C7-C8-C9-C10 123°, 13.9
5: C3-C4-C5-C6 29°; C5-C6-C7-C8 39°; C7-C8-C9-C10 141°, 24.7